## Calculated conformers (isolated molecules, atoms numbered as in the SMILES, hydrogens last, ±0.1 kcal/mol)

### CC#CCC(=O)NCC

| conformer | shape | energy above the lowest (kcal/mol) |
| --- | --- | --- |
| 1 | C3-C4-C5-O6 -177°; C4-C5-N7-C8 -178°; C5-N7-C8-C9 81° | 0.00 |
| 2 | C3-C4-C5-O6 -178°; C4-C5-N7-C8 -178°; C5-N7-C8-C9 82° | 0.01 |
| 3 | C3-C4-C5-O6 -178°; C4-C5-N7-C8 -178°; C5-N7-C8-C9 81° | 0.01 |

### CC#CCC(=O)NCC#N

| conformer | shape | energy above the lowest (kcal/mol) |
| --- | --- | --- |
| 1 | C3-C4-C5-O6 180°; C4-C5-N7-C8 -178°; C5-N7-C8-C9 118° | 0.00 |
| 2 | C3-C4-C5-O6 177°; C4-C5-N7-C8 178°; C5-N7-C8-C9 -115° | 0.02 |
| 3 | C3-C4-C5-O6 175°; C4-C5-N7-C8 178°; C5-N7-C8-C9 -125° | 0.03 |
| 4 | C3-C4-C5-O6 -176°; C4-C5-N7-C8 -179°; C5-N7-C8-C9 128° | 0.04 |
| 5 | C3-C4-C5-O6 175°; C4-C5-N7-C8 178°; C5-N7-C8-C9 -124° | 0.04 |

18
CC#CCC(=O)NCC#N conformer 1, 0.00 kcal/mol
C 2.759 -1.490 1.432
C 1.802 -1.280 0.350
C 1.019 -1.133 -0.557
C 0.051 -0.930 -1.630
C -0.949 0.199 -1.416
O -1.792 0.450 -2.254
N -0.825 0.885 -0.251
C -1.748 1.939 0.082
C -2.502 1.637 1.306
N -3.066 1.402 2.287
H 3.086 -2.527 1.450
H 2.310 -1.259 2.396
H 3.635 -0.857 1.301
H 0.555 -0.721 -2.573
H -0.541 -1.831 -1.788
H -0.121 0.592 0.406
H -1.236 2.891 0.218
H -2.436 2.033 -0.757

18
CC#CCC(=O)NCC#N conformer 2, 0.02 kcal/mol
C -0.570 3.080 -1.432
C -0.931 1.946 -0.586
C -1.251 1.028 0.129
C -1.597 -0.102 0.987
C -0.621 -1.272 0.965
O -0.788 -2.234 1.688
N 0.408 -1.168 0.085
C 1.413 -2.196 0.006
C 2.734 -1.707 0.423
N 3.774 -1.304 0.728
H -1.363 3.294 -2.145
H 0.341 2.872 -1.990
H -0.402 3.968 -0.827
H -1.672 0.212 2.027
H -2.570 -0.510 0.714
H 0.503 -0.315 -0.441
H 1.098 -2.999 0.672
H 1.494 -2.593 -1.004

18
CC#CCC(=O)NCC#N conformer 3, 0.03 kcal/mol
C -1.156 -1.419 2.891
C -1.047 -0.323 1.932
C -0.983 0.594 1.150
C -0.884 1.673 0.172
C 0.053 1.418 -1.002
O 0.140 2.216 -1.914
N 0.776 0.271 -0.942
C 1.671 -0.090 -2.012
C 1.374 -1.432 -2.527
N 1.148 -2.502 -2.901
H -1.602 -2.295 2.425
H -1.781 -1.125 3.732
H -0.177 -1.696 3.276
H -1.860 1.891 -0.261
H -0.541 2.593 0.645
H 0.620 -0.355 -0.170
H 2.712 -0.066 -1.692
H 1.538 0.646 -2.803

18
CC#CCC(=O)NCC#N conformer 4, 0.04 kcal/mol
C 2.047 1.180 -2.463
C 1.789 0.711 -1.104
C 1.595 0.334 0.025
C 1.310 -0.126 1.381
C -0.119 -0.588 1.633
O -0.479 -0.924 2.744
N -0.933 -0.609 0.547
C -2.313 -1.004 0.672
C -3.210 -0.002 0.084
N -3.903 0.780 -0.409
H 2.621 2.104 -2.444
H 1.113 1.373 -2.987
H 2.609 0.439 -3.026
H 1.508 0.662 2.106
H 1.955 -0.963 1.648
H -0.566 -0.296 -0.336
H -2.521 -1.108 1.736
H -2.503 -1.963 0.191

### CC#CCC(=O)NCC(=O)O

| conformer | shape | energy above the lowest (kcal/mol) |
| --- | --- | --- |
| 1 | C3-C4-C5-O6 179°; C4-C5-N7-C8 -180°; C5-N7-C8-C9 180°; N7-C8-C9-O10 0°; C8-C9-O11-H20 -180° | 0.00 |
| 2 | C3-C4-C5-O6 -180°; C4-C5-N7-C8 180°; C5-N7-C8-C9 -180°; N7-C8-C9-O10 1°; C8-C9-O11-H20 -180° | 0.04 |
| 3 | C3-C4-C5-O6 178°; C4-C5-N7-C8 175°; C5-N7-C8-C9 76°; N7-C8-C9-O10 122°; C8-C9-O11-H20 1°; hydrogen bond O11-H···O6 1.75 Å | 0.41 |
| 4 | C3-C4-C5-O6 -177°; C4-C5-N7-C8 -171°; C5-N7-C8-C9 80°; N7-C8-C9-O10 8°; C8-C9-O11-H20 -180° | 1.13 |

### CC#CCC(=O)NCC(C)(C)C

| conformer | shape | energy above the lowest (kcal/mol) |
| --- | --- | --- |
| 1 | C3-C4-C5-O6 -175°; C4-C5-N7-C8 180°; C5-N7-C8-C9 103°; N7-C8-C9-C10 61° | 0.00 |
| 2 | C3-C4-C5-O6 178°; C4-C5-N7-C8 180°; C5-N7-C8-C9 -102°; N7-C8-C9-C10 -179° | 0.00 |
| 3 | C3-C4-C5-O6 174°; C4-C5-N7-C8 179°; C5-N7-C8-C9 -102°; N7-C8-C9-C10 60° | 0.01 |
| 4 | C3-C4-C5-O6 177°; C4-C5-N7-C8 180°; C5-N7-C8-C9 -103°; N7-C8-C9-C10 62° | 0.02 |